Computed binding of pairs of molecules (isolated molecules, best geometry found, against the relaxed molecules far apart, ±0.1 kcal/mol)

{"pair": "C1CO1 (ethylene oxide) with Fc1ccccc1 (fluorobenzene)", "binding_energy_kcal_per_mol": 3.7}
{"pair": "CO/C=N/O with Fc1ccccc1 (fluorobenzene)", "binding_energy_kcal_per_mol": 3.7}
{"pair": "c1cc[nH+]cc1 (pyridinium) with N (ammonia)", "binding_energy_kcal_per_mol": 20.7}
{"pair": "NC=C=CCN with F (hydrogen fluoride)", "binding_energy_kcal_per_mol": 12.9}
{"pair": "C[SiH2]Cl with CC(=O)O (acetic acid)", "binding_energy_kcal_per_mol": 5.9}
{"pair": "O=C=CF with Oc1ccccc1 (phenol)", "binding_energy_kcal_per_mol": 4.7}
{"pair": "C[S@@](=O)CBr with c1ccccc1 (benzene)", "binding_energy_kcal_per_mol": 5.7}
{"pair": "N[C@@H](F)C(=O)O with c1ccncc1 (pyridine)", "binding_energy_kcal_per_mol": 5.1}